## Vibrations (computed, gas phase, harmonic)

### CC(=O)c1cc(C(C)C)nc(N)n1, C9H13N3O

Frequencies (harmonic, cm-1): 28, 41, 107, 138, 140, 155, 192, 200, 226, 259, 272, 316, 364, 380, 391, 445, 480, 490, 549, 584, 605, 648, 686, 721, 817, 839, 884, 923, 937, 980, 980, 995, 1023, 1045, 1067, 1137, 1143, 1166, 1188, 1229, 1243, 1346, 1351, 1396, 1398, 1412, 1427, 1465, 1472, 1473, 1482, 1493, 1499, 1508, 1523, 1606, 1629, 1646, 1761, 3038, 3039, 3051, 3058, 3115, 3117, 3124, 3128, 3130, 3171, 3229, 3611, 3742
Zero-point energy: 564.9 kJ/mol
Entropy at 298.15 K (vibrations below 60 cm^-1 counted as 60): 476.4 J/(mol K)
Rotational constants (GHz): 1.244, 0.531, 0.405

### CC(=O)c1cc(C(N)=O)nc(S)n1, C7H7N3O2S

Frequencies (harmonic, cm-1): 38, 53, 108, 132, 144, 157, 176, 180, 291, 309, 313, 319, 393, 400, 455, 514, 516, 542, 609, 628, 643, 666, 773, 811, 851, 882, 940, 940, 981, 1005, 1047, 1101, 1104, 1188, 1216, 1303, 1334, 1397, 1421, 1442, 1467, 1474, 1586, 1602, 1628, 1766, 1776, 2722, 3057, 3129, 3173, 3247, 3598, 3744
Zero-point energy: 366.6 kJ/mol
Entropy at 298.15 K (vibrations below 60 cm^-1 counted as 60): 469.4 J/(mol K)
Rotational constants (GHz): 0.789, 0.585, 0.337

### CC(=O)c1cc(CO)nc(-c2ccccc2)n1, C13H12N2O2

Frequencies (harmonic, cm-1): 20, 40, 49, 81, 94, 133, 143, 146, 201, 225, 241, 307, 315, 395, 403, 411, 443, 458, 488, 554, 596, 598, 626, 659, 676, 681, 704, 766, 830, 858, 864, 900, 914, 954, 985, 1000, 1012, 1012, 1019, 1035, 1046, 1049, 1099, 1112, 1118, 1157, 1174, 1196, 1214, 1229, 1268, 1319, 1327, 1349, 1379, 1409, 1412, 1434, 1466, 1473, 1476, 1492, 1510, 1535, 1599, 1624, 1640, 1651, 1764, 3016, 3045, 3056, 3127, 3172, 3185, 3195, 3206, 3218, 3219, 3222, 3714
Zero-point energy: 596.5 kJ/mol
Entropy at 298.15 K (vibrations below 60 cm^-1 counted as 60): 518.7 J/(mol K)
Rotational constants (GHz): 0.607, 0.342, 0.219

### CC(=O)c1cc(Cl)nc(Cl)n1, C6H4Cl2N2O

Frequencies (harmonic, cm-1): 41, 116, 141, 144, 171, 195, 199, 321, 365, 429, 464, 472, 541, 607, 624, 666, 781, 837, 868, 909, 981, 1000, 1047, 1108, 1192, 1216, 1287, 1346, 1404, 1418, 1466, 1474, 1578, 1598, 1768, 3058, 3129, 3176, 3246
Zero-point energy: 247.5 kJ/mol
Entropy at 298.15 K (vibrations below 60 cm^-1 counted as 60): 422.2 J/(mol K)
Rotational constants (GHz): 0.872, 0.696, 0.388

### CC(=O)c1cc(N)nc(-c2ccccc2)n1, C12H11N3O

Frequencies (harmonic, cm-1): 28, 42, 83, 99, 136, 145, 190, 205, 233, 295, 312, 366, 384, 411, 423, 444, 472, 502, 573, 580, 607, 627, 674, 676, 692, 708, 770, 824, 861, 867, 879, 947, 956, 993, 1002, 1011, 1015, 1018, 1045, 1047, 1070, 1098, 1120, 1172, 1180, 1200, 1256, 1280, 1325, 1348, 1396, 1414, 1442, 1464, 1471, 1472, 1496, 1535, 1604, 1620, 1637, 1652, 1661, 1761, 3056, 3128, 3171, 3182, 3192, 3204, 3217, 3220, 3220, 3604, 3732
Zero-point energy: 554.7 kJ/mol
Entropy at 298.15 K (vibrations below 60 cm^-1 counted as 60): 489.5 J/(mol K)
Rotational constants (GHz): 0.902, 0.344, 0.249

### CC(C)(C)c1cc(C#N)nc(C#N)n1, C10H10N4

Frequencies (harmonic, cm-1): 33, 86, 112, 122, 137, 148, 229, 240, 276, 301, 307, 323, 330, 346, 376, 431, 433, 478, 507, 527, 547, 645, 683, 705, 806, 809, 913, 926, 949, 953, 962, 970, 1003, 1053, 1054, 1167, 1213, 1246, 1256, 1272, 1370, 1373, 1399, 1402, 1432, 1439, 1486, 1497, 1498, 1509, 1515, 1532, 1572, 1616, 2293, 2298, 3033, 3036, 3039, 3108, 3113, 3114, 3121, 3135, 3138, 3239
Zero-point energy: 485.6 kJ/mol
Entropy at 298.15 K (vibrations below 60 cm^-1 counted as 60): 474.0 J/(mol K)
Rotational constants (GHz): 0.803, 0.584, 0.365